**Electron affinities of radicals, calculated (gas phase, 298.15 K, machine-learned potential, ±0.6 kcal/mol)**

radical	anion	electron affinity (kcal/mol)
COC(=O)[C]1CCC2CCCC12	COC(=O)[C-]1CCC2CCCC12	33.3
CS(=O)(=O)[C]1CCN(S(C)(=O)=O)C1	CS(=O)(=O)[C-]1CCN(S(C)(=O)=O)C1	58.9
COc1cccc([S])n1	COc1cccc([S-])n1	59.4
[CH2]S(=O)(=O)N1CCC(S(C)(=O)=O)C1	[CH2-]S(=O)(=O)N1CCC(S(C)(=O)=O)C1	62.4
[CH2]S(=O)(=O)C1CCN(S(C)(=O)=O)C1	[CH2-]S(=O)(=O)C1CCN(S(C)(=O)=O)C1	65.9
CC1(C(=O)[N]c2ccc3cccnc3c2)CCCC1O	CC1(C(=O)[N-]c2ccc3cccnc3c2)CCCC1O	73.3